Calculated bond strengths (isolated molecules, 298.15 K, from a machine-learned potential, ±0.02 eV)

CCCNCC(F)(F)F:

bond: radicals formed; bond dissociation enthalpy (eV)
- C-C: [CH3] + [CH2]CNCC(F)(F)F; 3.887
- C-C: [CH2]C + [CH2]NCC(F)(F)F; 3.564
- C-N: [CH2]CC + [NH]CC(F)(F)F; 3.655
- C-N: CCC[NH] + [CH2]C(F)(F)F; 3.661
- C-C: [CH2]NCCC + F[C](F)F; 4.015
- C-F: CCCNC[C](F)F + [F]; 5.514
- C-H: [CH2]CCNCC(F)(F)F + [H]; 4.381
- C-H: C[CH]CNCC(F)(F)F + [H]; 4.289
- C-H: CC[CH]NCC(F)(F)F + [H]; 4.024
- N-H: CCC[N]CC(F)(F)F + [H]; 4.120
- C-H: CCCN[CH]C(F)(F)F + [H]; 3.950

CCCNCC(N)=O:

- C-C: [CH3] + [CH2]CNCC(N)=O; 3.887
- C-C: [CH2]C + [CH2]NCC(N)=O; 3.584
- C-N: [CH2]CC + [NH]CC(N)=O; 3.582
- C-N: CCC[NH] + [CH2]C(N)=O; 3.520
- C-C: [CH2]NCCC + N[C]=O; 3.545
- C-N: CCCNC[C]=O + [NH2]; 4.334
- C-H: [CH2]CCNCC(N)=O + [H]; 4.404
- C-H: C[CH]CNCC(N)=O + [H]; 4.288
- C-H: CC[CH]NCC(N)=O + [H]; 4.036
- N-H: CCC[N]CC(N)=O + [H]; 4.062
- C-H: CCCN[CH]C(N)=O + [H]; 3.726
- N-H: CCCNCC([NH])=O + [H]; 4.941

CCCNCC1CC1:

- C-C: [CH3] + [CH2]CNCC1CC1; 3.873
- C-C: [CH2]C + [CH2]NCC1CC1; 3.508
- C-N: [CH2]CC + [NH]CC1CC1; 3.575
- C-N: CCC[NH] + [CH2]C1CC1; 3.457
- C-C: [CH2]NCCC + [CH]1CC1; 3.953
- C-H: [CH2]CCNCC1CC1 + [H]; 4.386
- C-H: C[CH]CNCC1CC1 + [H]; 4.286
- C-H: CC[CH]NCC1CC1 + [H]; 4.014
- N-H: CCC[N]CC1CC1 + [H]; 4.065
- C-H: CCCN[CH]C1CC1 + [H]; 3.950
- C-H: CCCNC[C]1CC1 + [H]; 4.632
- C-H: CCCNCC1[CH]C1 + [H]; 4.721

CCCNCCC:

- C-C: [CH3] + [CH2]CNCCC; 3.869
- C-C: [CH2]C + [CH2]NCCC; 3.508
- C-N: [CH2]CC + CCC[NH]; 3.549
- C-H: [CH2]CCNCCC + [H]; 4.366
- C-H: C[CH]CNCCC + [H]; 4.283
- C-H: CC[CH]NCCC + [H]; 3.981
- N-H: CCC[N]CCC + [H]; 4.033

CCCNCF:

- C-C: [CH3] + [CH2]CNCF; 3.884
- C-C: [CH2]C + [CH2]NCF; 3.615
- C-N: [CH2]CC + [NH]CF; 3.728
- C-N: CCC[NH] + [CH2]F; 3.980
- C-F: [CH2]NCCC + [F]; 4.877
- C-H: [CH2]CCNCF + [H]; 4.400
- C-H: C[CH]CNCF + [H]; 4.288
- C-H: CC[CH]NCF + [H]; 4.065
- N-H: CCC[N]CF + [H]; 4.299
- C-H: CCCN[CH]F + [H]; 4.307

CCCNCN:

- C-C: [CH3] + [CH2]CNCN; 3.899
- C-C: [CH2]C + [CH2]NCN; 3.523
- C-N: [CH2]CC + [NH]CN; 3.544
- C-N: CCC[NH] + [CH2]N; 3.370
- C-N: [CH2]NCCC + [NH2]; 3.498
- C-H: [CH2]CCNCN + [H]; 4.378
- C-H: C[CH]CNCN + [H]; 4.288
- C-H: CC[CH]NCN + [H]; 3.955
- N-H: CCC[N]CN + [H]; 4.050
- C-H: CCCN[CH]N + [H]; 3.957
- N-H: CCCNC[NH] + [H]; 4.320

CCCNCN(C)C:

- C-C: [CH3] + [CH2]CNCN(C)C; 3.875
- C-C: [CH2]C + [CH2]NCN(C)C; 3.524
- C-N: [CH2]CC + CN(C)C[NH]; 3.590
- C-N: CCC[NH] + [CH2]N(C)C; 3.318
- C-N: [CH2]NCCC + C[N]C; 3.223
- C-N: CCCNC[N]C + [CH3]; 3.390
- C-H: [CH2]CCNCN(C)C + [H]; 4.393
- C-H: C[CH]CNCN(C)C + [H]; 4.284
- C-H: CC[CH]NCN(C)C + [H]; 3.988
- N-H: CCC[N]CN(C)C + [H]; 4.076
- C-H: CCCN[CH]N(C)C + [H]; 3.988
- C-H: [CH2]N(C)CNCCC + [H]; 3.995

CCCNCO:

- C-C: [CH3] + [CH2]CNCO; 3.888
- C-C: [CH2]C + [CH2]NCO; 3.507
- C-N: [CH2]CC + [NH]CO; 3.616
- C-N: CCC[NH] + [CH2]O; 3.650
- C-O: [CH2]NCCC + [OH]; 3.964
- C-H: [CH2]CCNCO + [H]; 4.385
- C-H: C[CH]CNCO + [H]; 4.291
- C-H: CC[CH]NCO + [H]; 4.039
- N-H: CCC[N]CO + [H]; 4.136
- C-H: CCCN[CH]O + [H]; 4.110
- O-H: CCCNC[O] + [H]; 4.544